Computed electron affinities of radicals (gas phase, 298.15 K, from a machine-learned potential, ±1.9 kJ/mol)

radical: anion | electron affinity (kJ/mol)
[CH2]C(=O)CC=CC=O: [CH2-]C(=O)CC=CC=O | 229
CC(=O)[CH]C=CC=O: CC(=O)[CH-]C=CC=O | 258